## Electron affinities of radicals, computed (isolated molecules, 298.15 K, ±0.5 kcal/mol)

{"radical": "CC(C)(C)CC(=O)[CH]O", "anion": "CC(C)(C)CC(=O)[CH-]O", "electron_affinity_kcal_per_mol": 35.2}
{"radical": "C#CN1CC[C](C(C)=O)CC1", "anion": "C#CN1CC[C-](C(C)=O)CC1", "electron_affinity_kcal_per_mol": 41.9}
{"radical": "CN(C)c1cc([CH]S(C)(=O)=O)nn1C", "anion": "CN(C)c1cc([CH-]S(C)(=O)=O)nn1C", "electron_affinity_kcal_per_mol": 45.5}
{"radical": "C#CN1CCC(C([CH2])=O)CC1", "anion": "C#CN1CCC(C([CH2-])=O)CC1", "electron_affinity_kcal_per_mol": 48.6}
{"radical": "[C]#CN1CCC(C(C)=O)CC1", "anion": "[C-]#CN1CCC(C(C)=O)CC1", "electron_affinity_kcal_per_mol": 48.6}
{"radical": "[CH2]S(=O)(=O)Cc1cc(N(C)C)n(C)n1", "anion": "[CH2-]S(=O)(=O)Cc1cc(N(C)C)n(C)n1", "electron_affinity_kcal_per_mol": 49.8}
{"radical": "CC(C)(C)[CH]C(=O)CO", "anion": "CC(C)(C)[CH-]C(=O)CO", "electron_affinity_kcal_per_mol": 50.7}
{"radical": "CC(C)(C)CC(=O)C[O]", "anion": "CC(C)(C)CC(=O)C[O-]", "electron_affinity_kcal_per_mol": 54.9}